**Enthalpies of isomers of C6H7F3O4S, computed (gas phase, 298.15 K, ±0.01 eV)**

isomer: ΔH relative to the lowest isomer listed (eV)
- CS(=O)(=O)/C=C/[C@H](C=O)OC(F)(F)F: 0.000
- CS(=O)(=O)/C=C\[C@H](C=O)OC(F)(F)F: 0.003